## Proton affinities (computed, gas phase, 298.15 K, machine-learned potential, ±2 kJ/mol)

### Cc1ncccc1S

| ion formed | atom | proton affinity (kJ/mol) |
| --- | --- | --- |
| Cc1[nH+]cccc1S | N | 946 |
| Cc1ncccc1[SH2+] | S | 777 |

### Cc1ncccc1[Si](C)(C)C

| ion formed | atom | proton affinity (kJ/mol) |
| --- | --- | --- |
| Cc1[nH+]cccc1[Si](C)(C)C | N | 971 |

### 2-chloromethylpyridine (ClCc1ccccn1)

| ion formed | atom | proton affinity (kJ/mol) |
| --- | --- | --- |
| ClCc1cccc[nH+]1 | N | 934 |

### ClCc1cccnc1-c1ccncc1

| ion formed | atom | proton affinity (kJ/mol) |
| --- | --- | --- |
| ClCc1cccnc1-c1cc[nH+]cc1 | N | 955 |
| ClCc1ccc[nH+]c1-c1ccncc1 | N | 928 |

### ClCc1ncccc1-c1ccncc1

| ion formed | atom | proton affinity (kJ/mol) |
| --- | --- | --- |
| ClCc1ncccc1-c1cc[nH+]cc1 | N | 938 |
| ClCc1[nH+]cccc1-c1ccncc1 | N | 929 |

### ClCc1ncccc1C1CCC1

| ion formed | atom | proton affinity (kJ/mol) |
| --- | --- | --- |
| ClCc1[nH+]cccc1C1CCC1 | N | 955 |